Proton affinities, computed (gas phase, 298.15 K, ±0.5 kcal/mol)

**Oc1csc(O)n1**

| ion formed | atom | proton affinity (kcal/mol) |
| --- | --- | --- |
| Oc1csc(O)[nH+]1 | N | 210.8 |
| Oc1nc([OH2+])cs1 | O | 172.4 |
| Oc1csc([OH2+])n1 | O | 162.5 |

**Oc1csc(S)n1**

| ion formed | atom | proton affinity (kcal/mol) |
| --- | --- | --- |
| Oc1csc(S)[nH+]1 | N | 213.1 |
| Oc1csc([SH2+])n1 | S | 179.0 |
| [OH2+]c1csc(S)n1 | O | 172.2 |

**Oc1nc(C(F)(F)F)cs1**

| ion formed | atom | proton affinity (kcal/mol) |
| --- | --- | --- |
| Oc1[nH+]c(C(F)(F)F)cs1 | N | 203.3 |
| [OH2+]c1nc(C(F)(F)F)cs1 | O | 156.1 |

**Sc1csc(-c2ccccc2)n1**

| ion formed | atom | proton affinity (kcal/mol) |
| --- | --- | --- |
| Sc1csc(-c2ccccc2)[nH+]1 | N | 221.4 |
| [SH2+]c1csc(-c2ccccc2)n1 | S | 190.0 |

**Sc1csc(Br)n1**

| ion formed | atom | proton affinity (kcal/mol) |
| --- | --- | --- |
| [SH2+]c1csc(Br)n1 | S | 183.5 |

**Sc1csc(C2CC2)n1**

| ion formed | atom | proton affinity (kcal/mol) |
| --- | --- | --- |
| Sc1csc(C2CC2)[nH+]1 | N | 220.4 |
| [SH2+]c1csc(C2CC2)n1 | S | 190.2 |